Calculated reaction thermochemistry (gas phase, 298.15 K, from a machine-learned potential, ±0.6 kcal/mol)

{"reaction": "C1COCCSC1 + OO (hydrogen peroxide) ⇌ O=S1CCCOCC1 + O (water)", "reaction_enthalpy_kcal_per_mol": -52.3, "gibbs_energy_of_reaction_kcal_per_mol": -50.8}
{"reaction": "C1COCCSC1 + ClCl (chlorine) ⇌ ClC1CCSCCO1 + Cl (hydrogen chloride)", "reaction_enthalpy_kcal_per_mol": -31.1, "gibbs_energy_of_reaction_kcal_per_mol": -30.4}
{"reaction": "C1COCCSC1 + ClCl (chlorine) ⇌ ClC1CCOCCS1 + Cl (hydrogen chloride)", "reaction_enthalpy_kcal_per_mol": -27.4, "gibbs_energy_of_reaction_kcal_per_mol": -27.1}
{"reaction": "NN1CCC([N+](=O)[O-])C1 + ClCl (chlorine) ⇌ NN1CCC([N+](=O)[O-])C1Cl + Cl (hydrogen chloride)", "reaction_enthalpy_kcal_per_mol": -34.4, "gibbs_energy_of_reaction_kcal_per_mol": -33.9}
{"reaction": "NN1CCC([N+](=O)[O-])C1 + ClCl (chlorine) ⇌ NN1CC(Cl)C([N+](=O)[O-])C1 + Cl (hydrogen chloride)", "reaction_enthalpy_kcal_per_mol": -27.2, "gibbs_energy_of_reaction_kcal_per_mol": -26.1}
{"reaction": "NN1CCC([N+](=O)[O-])C1 + 3 [H][H] (hydrogen) ⇌ NC1CCN(N)C1 + 2 O (water)", "reaction_enthalpy_kcal_per_mol": -103.1, "gibbs_energy_of_reaction_kcal_per_mol": -99.8}
{"reaction": "CC(Cl)S(C)=O + O (water) ⇌ CC(O)S(C)=O + Cl (hydrogen chloride)", "reaction_enthalpy_kcal_per_mol": 0.7, "gibbs_energy_of_reaction_kcal_per_mol": 1.7}
{"reaction": "CC(Cl)S(C)=O + ClCl (chlorine) ⇌ CS(=O)C(C)(Cl)Cl + Cl (hydrogen chloride)", "reaction_enthalpy_kcal_per_mol": -26.3, "gibbs_energy_of_reaction_kcal_per_mol": -25.4}
{"reaction": "CC(Cl)S(C)=O ⇌ C=CS(C)=O + Cl (hydrogen chloride)", "reaction_enthalpy_kcal_per_mol": 16.7, "gibbs_energy_of_reaction_kcal_per_mol": 6.3}
{"reaction": "CC(Cl)S(C)=O + ClCl (chlorine) ⇌ CC(Cl)S(=O)CCl + Cl (hydrogen chloride)", "reaction_enthalpy_kcal_per_mol": -24.2, "gibbs_energy_of_reaction_kcal_per_mol": -23.5}
{"reaction": "CCC(=O)C=CCSC + C#N (hydrogen cyanide) ⇌ CCC(O)(C#N)C=CCSC", "reaction_enthalpy_kcal_per_mol": -8.4, "gibbs_energy_of_reaction_kcal_per_mol": 3.0}
{"reaction": "CCC(=O)C=CCSC + ClCl (chlorine) ⇌ CCC(=O)C=CC(Cl)SC + Cl (hydrogen chloride)", "reaction_enthalpy_kcal_per_mol": -26.6, "gibbs_energy_of_reaction_kcal_per_mol": -26.1}
{"reaction": "CCC(=O)C=CCSC + O (water) ⇌ CCC(=O)CC(O)CSC", "reaction_enthalpy_kcal_per_mol": -10.7, "gibbs_energy_of_reaction_kcal_per_mol": 0.8}
{"reaction": "CCC(=O)C=CCSC + O (water) ⇌ CCC(O)(O)C=CCSC", "reaction_enthalpy_kcal_per_mol": -2.2, "gibbs_energy_of_reaction_kcal_per_mol": 9.6}
{"reaction": "C=Cc1ccccn1 (2-vinylpyridine) + Cl (hydrogen chloride) ⇌ CC(Cl)c1ccccn1", "reaction_enthalpy_kcal_per_mol": -14.2, "gibbs_energy_of_reaction_kcal_per_mol": -3.6}
{"reaction": "C=Cc1ccccn1 (2-vinylpyridine) + C=CC=C (1,3-butadiene) ⇌ C1=CCC(c2ccccn2)CC1", "reaction_enthalpy_kcal_per_mol": -38.0, "gibbs_energy_of_reaction_kcal_per_mol": -23.4}
{"reaction": "C=Cc1ccccn1 (2-vinylpyridine) + O (water) ⇌ CC(O)c1ccccn1", "reaction_enthalpy_kcal_per_mol": -11.6, "gibbs_energy_of_reaction_kcal_per_mol": -0.3}
{"reaction": "C=Cc1ccccn1 (2-vinylpyridine) + Br (hydrogen bromide) ⇌ BrCCc1ccccn1", "reaction_enthalpy_kcal_per_mol": -15.6, "gibbs_energy_of_reaction_kcal_per_mol": -5.0}
{"reaction": "O=C=CC1CCC1 + C (methane) ⇌ C=C=O (ketene) + CC1CCC1 (methylcyclobutane)", "reaction_enthalpy_kcal_per_mol": 2.1, "gibbs_energy_of_reaction_kcal_per_mol": 1.1}
{"reaction": "O=C=CC1CCC1 + ClCl (chlorine) ⇌ O=C=CC1CCC1Cl + Cl (hydrogen chloride)", "reaction_enthalpy_kcal_per_mol": -32.3, "gibbs_energy_of_reaction_kcal_per_mol": -31.8}
{"reaction": "O=C=CC1CCC1 + [H][H] (hydrogen) ⇌ CCCCC=C=O", "reaction_enthalpy_kcal_per_mol": -33.2, "gibbs_energy_of_reaction_kcal_per_mol": -26.2}
{"reaction": "O=C=CC1CCC1 + ClCl (chlorine) ⇌ O=C=CC1CC(Cl)C1 + Cl (hydrogen chloride)", "reaction_enthalpy_kcal_per_mol": -31.6, "gibbs_energy_of_reaction_kcal_per_mol": -31.1}
{"reaction": "CN(C)C=CC1CC1 + C (methane) ⇌ C=CN(C)C + CC1CC1 (methylcyclopropane)", "reaction_enthalpy_kcal_per_mol": 3.8, "gibbs_energy_of_reaction_kcal_per_mol": 2.0}
{"reaction": "CN(C)C=CC1CC1 + Cl (hydrogen chloride) ⇌ CN(C)CC(Cl)C1CC1", "reaction_enthalpy_kcal_per_mol": -10.6, "gibbs_energy_of_reaction_kcal_per_mol": 0.5}
{"reaction": "CN(C)C=CC1CC1 + ClCl (chlorine) ⇌ CN(C)C=CC1(Cl)CC1 + Cl (hydrogen chloride)", "reaction_enthalpy_kcal_per_mol": -30.5, "gibbs_energy_of_reaction_kcal_per_mol": -29.9}
{"reaction": "CN(C)C=CC1CC1 + ClCl (chlorine) ⇌ CN(C)C=CC1CC1Cl + Cl (hydrogen chloride)", "reaction_enthalpy_kcal_per_mol": -29.0, "gibbs_energy_of_reaction_kcal_per_mol": -28.5}
{"reaction": "C=NCS(C)=O + [H][H] (hydrogen) ⇌ CNCS(C)=O", "reaction_enthalpy_kcal_per_mol": -24.8, "gibbs_energy_of_reaction_kcal_per_mol": -16.7}
{"reaction": "C=NCS(C)=O + ClCl (chlorine) ⇌ C=NC(Cl)S(C)=O + Cl (hydrogen chloride)", "reaction_enthalpy_kcal_per_mol": -28.4, "gibbs_energy_of_reaction_kcal_per_mol": -27.8}
{"reaction": "C=NCS(C)=O + ClCl (chlorine) ⇌ C=NCS(=O)CCl + Cl (hydrogen chloride)", "reaction_enthalpy_kcal_per_mol": -25.3, "gibbs_energy_of_reaction_kcal_per_mol": -24.9}